Reaction enthalpies from bond strengths (computed, gas phase, 298.15 K, bond dissociation enthalpies in kcal/mol, ±0.5 kcal/mol)

O=CCCCC1CC1 + ClCl (chlorine) → ClC1CC1 (chlorocyclopropane) + O=CCCCCl: ΔH -21.1 kcal/mol
  broken: C-C in O=CCCCC1CC1 98.5, Cl-Cl in ClCl (chlorine) 57.8
  formed: C-Cl in ClC1CC1 (chlorocyclopropane) 91.7, C-Cl in O=CCCCCl 85.7